**Tautomeric equilibria (computed, isolated molecules, 298.15 K, from a machine-learned potential, ±1.8 kJ/mol)**

{"tautomer_a": "OC(=CF)OCC1CC1", "tautomer_b": "O=C(CF)OCC1CC1", "delta_h_a_to_b_kj_per_mol": -112.3, "delta_g_a_to_b_kj_per_mol": -113.3, "b_at_equilibrium": ">99"}
{"tautomer_a": "OC(=CF)OCCc1ccccc1", "tautomer_b": "O=C(CF)OCCc1ccccc1", "delta_h_a_to_b_kj_per_mol": -112.6, "delta_g_a_to_b_kj_per_mol": -115.0, "b_at_equilibrium": ">99"}
{"tautomer_a": "OC(=CF)OCCl", "tautomer_b": "O=C(CF)OCCl", "delta_h_a_to_b_kj_per_mol": -100.2, "delta_g_a_to_b_kj_per_mol": -101.0, "b_at_equilibrium": ">99"}
{"tautomer_a": "OCOC(O)=CF", "tautomer_b": "O=C(CF)OCO", "delta_h_a_to_b_kj_per_mol": -113.2, "delta_g_a_to_b_kj_per_mol": -113.1, "b_at_equilibrium": ">99"}
{"tautomer_a": "OC(=CF)OCc1ccccc1", "tautomer_b": "O=C(CF)OCc1ccccc1", "delta_h_a_to_b_kj_per_mol": -113.2, "delta_g_a_to_b_kj_per_mol": -114.7, "b_at_equilibrium": ">99"}
{"tautomer_a": "O=[N+]([O-])NC=C(O)OCF", "tautomer_b": "O=C(CN[N+](=O)[O-])OCF", "delta_h_a_to_b_kj_per_mol": -93.4, "delta_g_a_to_b_kj_per_mol": -95.1, "b_at_equilibrium": ">99"}
{"tautomer_a": "O=CC(O)OCBr", "tautomer_b": "O=C(CO)OCBr", "delta_h_a_to_b_kj_per_mol": -60.9, "delta_g_a_to_b_kj_per_mol": -62.2, "b_at_equilibrium": ">99"}
{"tautomer_a": "OC=C(O)OCBr", "tautomer_b": "O=C(CO)OCBr", "delta_h_a_to_b_kj_per_mol": -103.0, "delta_g_a_to_b_kj_per_mol": -103.2, "b_at_equilibrium": ">99"}
{"tautomer_a": "O=CC(O)OCC(F)(F)F", "tautomer_b": "O=C(CO)OCC(F)(F)F", "delta_h_a_to_b_kj_per_mol": -71.3, "delta_g_a_to_b_kj_per_mol": -72.8, "b_at_equilibrium": ">99"}
{"tautomer_a": "OC=C(O)OCC(F)(F)F", "tautomer_b": "O=C(CO)OCC(F)(F)F", "delta_h_a_to_b_kj_per_mol": -112.4, "delta_g_a_to_b_kj_per_mol": -113.5, "b_at_equilibrium": ">99"}